Calculated enthalpies of homolysis (gas phase, 298.15 K, some bonds left out, ±0.6 kcal/mol)

CC(=O)c1cccnc1CN

bond: radicals formed; enthalpy of homolysis (kcal/mol)
C-H: CC(=O)c1c[c]cnc1CN + [H] (hydrogen atom); 113.5
C-H: CC(=O)c1[c]ccnc1CN + [H] (hydrogen atom); 110.6
C-H: CC(=O)c1cc[c]nc1CN + [H] (hydrogen atom); 107.1
N-H: CC(=O)c1cccnc1C[NH] + [H] (hydrogen atom); 100.3
C-H: [CH2]C(=O)c1cccnc1CN + [H] (hydrogen atom); 95.8
C-C: C[C]=O (acetyl radical) + NCc1[c]cccn1; 95.6
C-C: CC(=O)c1[c]nccc1 + [CH2]N; 89.0
C-C: [CH3] (methyl radical) + NCc1ncccc1[C]=O; 84.0
C-N: [CH2]c1ncccc1C(C)=O + [NH2] (amino radical); 75.2
C-H: CC(=O)c1cccnc1[CH]N + [H] (hydrogen atom); 73.5

CS(=O)(=O)c1c[nH]c2cc(CO)ccc12

C-H: CS(=O)(=O)c1[c][nH]c2cc(CO)ccc12 + [H] (hydrogen atom); 121.5
C-H: CS(=O)(=O)c1c[nH]c2cc(CO)c[c]c12 + [H] (hydrogen atom); 114.5
C-H: CS(=O)(=O)c1c[nH]c2[c]c(CO)ccc12 + [H] (hydrogen atom); 114.1
C-H: CS(=O)(=O)c1c[nH]c2cc(CO)[c]cc12 + [H] (hydrogen atom); 113.2
O-H: CS(=O)(=O)c1c[nH]c2cc(C[O])ccc12 + [H] (hydrogen atom); 104.7
C-H: [CH2]S(=O)(=O)c1c[nH]c2cc(CO)ccc12 + [H] (hydrogen atom); 104.2
C-C: CS(=O)(=O)c1c[nH]c2c[c]ccc12 + [CH2]O; 99.8
N-H: CS(=O)(=O)C1=C[N]c2cc(CO)ccc21 + [H] (hydrogen atom); 96.2
C-S: C[S](=O)=O + OCc1ccc2[c]c[nH]c2c1; 92.2
C-H: CS(=O)(=O)c1c[nH]c2cc([CH]O)ccc12 + [H] (hydrogen atom); 82.6
C-O: [CH2]c1ccc2c(S(C)(=O)=O)c[nH]c2c1 + [OH] (hydroxyl radical); 81.2
C-S: [CH3] (methyl radical) + O=[S](=O)c1c[nH]c2cc(CO)ccc12; 72.3

CC(C)c1ccc2cc(C#N)oc2c1

C-C: CC(C)c1ccc2c[c]oc2c1 + [C]#N; 138.0
C-H: CC(C)c1ccc2[c]c(C#N)oc2c1 + [H] (hydrogen atom); 121.0
C-H: CC(C)c1[c]c2oc(C#N)cc2cc1 + [H] (hydrogen atom); 115.1
C-H: CC(C)c1c[c]c2cc(C#N)oc2c1 + [H] (hydrogen atom); 113.7
C-H: CC(C)c1[c]cc2cc(C#N)oc2c1 + [H] (hydrogen atom); 112.8
C-H: [CH2]C(C)c1ccc2cc(C#N)oc2c1 + [H] (hydrogen atom); 101.6
C-C: C[CH]C (isopropyl radical) + N#Cc1cc2cc[c]cc2o1; 101.6
C-H: C[C](C)c1ccc2cc(C#N)oc2c1 + [H] (hydrogen atom); 85.8
C-C: [CH3] (methyl radical) + C[CH]c1ccc2cc(C#N)oc2c1; 75.3

CN(C)c1ccc2nc(C#N)[nH]c2c1

C-C: CN(C)c1ccc2n[c][nH]c2c1 + [C]#N; 133.8
C-H: CN(C)c1c[c]c2nc(C#N)[nH]c2c1 + [H] (hydrogen atom); 114.6
C-H: CN(C)c1[c]c2[nH]c(C#N)nc2cc1 + [H] (hydrogen atom); 113.1
C-H: CN(C)c1[c]cc2nc(C#N)[nH]c2c1 + [H] (hydrogen atom); 111.4
C-N: C[N]C + N#Cc1nc2cc[c]cc2[nH]1; 95.1
C-H: [CH2]N(C)c1ccc2nc(C#N)[nH]c2c1 + [H] (hydrogen atom); 90.1
N-H: CN(C)c1ccc2c(c1)[N]C(C#N)=N2 + [H] (hydrogen atom); 88.0
C-N: [CH3] (methyl radical) + C[N]c1ccc2nc(C#N)[nH]c2c1; 69.1

COC(=O)CNC(=O)OCCc1ccccc1

C-H: COC(=O)CNC(=O)OCCc1cc[c]cc1 + [H] (hydrogen atom); 112.7
C-H: COC(=O)CNC(=O)OCCc1c[c]ccc1 + [H] (hydrogen atom); 112.6
C-H: COC(=O)CNC(=O)OCCc1[c]cccc1 + [H] (hydrogen atom); 112.5
N-H: COC(=O)C[N]C(=O)OCCc1ccccc1 + [H] (hydrogen atom); 110.1
C-C: [CH2]COC(=O)NCC(=O)OC + [c]1ccccc1 (phenyl radical); 104.5
C-N: COC(=O)C[NH] + O=[C]OCCc1ccccc1; 102.0
C-O: C[O] (methoxy radical) + O=[C]CNC(=O)OCCc1ccccc1; 100.7
C-O: COC(=O)CN[C]=O + [O]CCc1ccccc1; 100.2
C-H: [CH2]OC(=O)CNC(=O)OCCc1ccccc1 + [H] (hydrogen atom); 100.2
C-H: COC(=O)CNC(=O)O[CH]Cc1ccccc1 + [H] (hydrogen atom); 99.7
C-N: [CH2]C(=O)OC + [NH]C(=O)OCCc1ccccc1; 92.4
C-H: COC(=O)CNC(=O)OC[CH]c1ccccc1 + [H] (hydrogen atom); 91.9
C-O: COC(=O)CNC([O])=O + [CH2]Cc1ccccc1; 91.2
C-O: [CH3] (methyl radical) + [O]C(=O)CNC(=O)OCCc1ccccc1; 88.8
C-C: CO[C]=O + [CH2]NC(=O)OCCc1ccccc1; 87.5
C-H: COC(=O)[CH]NC(=O)OCCc1ccccc1 + [H] (hydrogen atom); 84.7
C-C: [CH2]OC(=O)NCC(=O)OC + [CH2]c1ccccc1 (benzyl radical); 78.2

COC(=O)c1[nH]ncc1C

C-H: COC(=O)c1[nH]n[c]c1C + [H] (hydrogen atom); 117.8
C-C: CO[C]=O + Cc1[c][nH]nc1; 116.0
C-C: COC(=O)c1[c]cn[nH]1 + [CH3] (methyl radical); 111.9
N-H: COC(=O)C1=C(C)C=N[N]1 + [H] (hydrogen atom); 109.3
C-O: C[O] (methoxy radical) + Cc1cn[nH]c1[C]=O; 101.1
C-H: [CH2]OC(=O)c1[nH]ncc1C + [H] (hydrogen atom); 99.4
C-H: [CH2]c1cn[nH]c1C(=O)OC + [H] (hydrogen atom); 90.3
C-O: [CH3] (methyl radical) + Cc1cn[nH]c1C([O])=O; 89.9

CC(C)C(N)(C#N)CC1CC1

C-C: CC(C)[C](N)CC1CC1 + [C]#N; 112.8
C-H: CC(C)C(N)(C#N)CC1[CH]C1 + [H] (hydrogen atom); 109.0
C-H: CC(C)C(N)(C#N)C[C]1CC1 + [H] (hydrogen atom); 106.0
C-H: [CH2]C(C)C(N)(C#N)CC1CC1 + [H] (hydrogen atom); 101.5
C-C: [CH2]C(N)(C#N)C(C)C + [CH]1CC1; 100.3
C-H: C[C](C)C(N)(C#N)CC1CC1 + [H] (hydrogen atom); 98.8
C-H: CC(C)C(N)(C#N)[CH]C1CC1 + [H] (hydrogen atom); 97.8
C-C: [CH3] (methyl radical) + C[CH]C(N)(C#N)CC1CC1; 89.6
C-N: CC(C)[C](C#N)CC1CC1 + [NH2] (amino radical); 77.9
C-C: C[CH]C (isopropyl radical) + N#C[C](N)CC1CC1; 72.1
C-C: CC(C)[C](N)C#N + [CH2]C1CC1; 71.5

C#Cc1cc(C(C)(C)C)cc(C(F)(F)F)n1

C-H: [C]#Cc1cc(C(C)(C)C)cc(C(F)(F)F)n1 + [H] (hydrogen atom); 133.7
C-C: [C]#C + CC(C)(C)c1c[c]nc(C(F)(F)F)c1; 133.5
C-F: C#Cc1cc(C(C)(C)C)cc([C](F)F)n1 + [F] (fluorine atom); 119.2
C-H: C#Cc1cc(C(C)(C)C)[c]c(C(F)(F)F)n1 + [H] (hydrogen atom); 113.6
C-H: C#Cc1[c]c(C(C)(C)C)cc(C(F)(F)F)n1 + [H] (hydrogen atom); 113.3
C-C: C#Cc1cc(C(C)(C)C)c[c]n1 + F[C](F)F; 104.2
C-H: C#Cc1cc(C([CH2])(C)C)cc(C(F)(F)F)n1 + [H] (hydrogen atom); 102.5
C-C: C#Cc1c[c]cc(C(F)(F)F)n1 + C[C](C)C (tert-butyl radical); 100.6
C-C: C#Cc1cc([C](C)C)cc(C(F)(F)F)n1 + [CH3] (methyl radical); 76.0